**Conformers (calculated, isolated molecules, atoms numbered as in the SMILES, hydrogens last, from a machine-learned potential, ±0.1 kcal/mol)**

**CC(C)(C)CC(=O)C(=O)Cc1ccc(Cl)cc1**

conformer	shape	relative energy (kcal/mol)
1	C1-C2-C5-C6 58°; C2-C5-C6-O7 88°; C5-C6-C8-O9 -19°; C6-C8-C10-C11 -76°; C8-C10-C11-C12 93°	0.00
2	C1-C2-C5-C6 173°; C2-C5-C6-O7 78°; C5-C6-C8-O9 4°; C6-C8-C10-C11 81°; C8-C10-C11-C12 80°	1.68
3	C1-C2-C5-C6 54°; C2-C5-C6-O7 81°; C5-C6-C8-O9 -1°; C6-C8-C10-C11 85°; C8-C10-C11-C12 82°	1.71
4	C1-C2-C5-C6 -57°; C2-C5-C6-O7 -13°; C5-C6-C8-O9 23°; C6-C8-C10-C11 72°; C8-C10-C11-C12 81°	1.88

**CC(C)CC(=O)C(=O)CCCl**

conformer	shape	relative energy (kcal/mol)
1	C1-C2-C4-C5 167°; C2-C4-C5-O6 -8°; C4-C5-C7-O8 -1°; C5-C7-C9-C10 -180°; C7-C9-C10-Cl11 -180°	0.00
2	C1-C2-C4-C5 -70°; C2-C4-C5-O6 -10°; C4-C5-C7-O8 -8°; C5-C7-C9-C10 -163°; C7-C9-C10-Cl11 72°	0.12
3	C1-C2-C4-C5 -177°; C2-C4-C5-O6 -111°; C4-C5-C7-O8 23°; C5-C7-C9-C10 144°; C7-C9-C10-Cl11 -67°	0.14
4	C1-C2-C4-C5 -168°; C2-C4-C5-O6 9°; C4-C5-C7-O8 -7°; C5-C7-C9-C10 -166°; C7-C9-C10-Cl11 72°	0.16
5	C1-C2-C4-C5 172°; C2-C4-C5-O6 102°; C4-C5-C7-O8 -6°; C5-C7-C9-C10 -179°; C7-C9-C10-Cl11 180°	0.26

**CC(C)CC(=O)C(=O)CP(C)C**

conformer	shape	relative energy (kcal/mol)
1	C1-C2-C4-C5 70°; C2-C4-C5-O6 7°; C4-C5-C7-O8 5°; C5-C7-C9-P10 94°; C7-C9-P10-C11 60°	0.00
2	C1-C2-C4-C5 172°; C2-C4-C5-O6 106°; C4-C5-C7-O8 -22°; C5-C7-C9-P10 -84°; C7-C9-P10-C11 180°	0.56
3	C1-C2-C4-C5 69°; C2-C4-C5-O6 11°; C4-C5-C7-O8 -15°; C5-C7-C9-P10 -86°; C7-C9-P10-C11 -81°	0.91
4	C1-C2-C4-C5 65°; C2-C4-C5-O6 -97°; C4-C5-C7-O8 -7°; C5-C7-C9-P10 -87°; C7-C9-P10-C11 177°	1.43
5	C1-C2-C4-C5 168°; C2-C4-C5-O6 -13°; C4-C5-C7-O8 7°; C5-C7-C9-P10 97°; C7-C9-P10-C11 -66°	1.63

**CC(C)CC(=O)C(=O)CS**

conformer	shape	relative energy (kcal/mol)
1	C1-C2-C4-C5 -172°; C2-C4-C5-O6 -106°; C4-C5-C7-O8 15°; C5-C7-C9-S10 71°; C7-C9-S10-H22 -80°	0.00
2	C1-C2-C4-C5 70°; C2-C4-C5-O6 9°; C4-C5-C7-O8 13°; C5-C7-C9-S10 71°; C7-C9-S10-H22 -78°	0.23
3	C1-C2-C4-C5 -168°; C2-C4-C5-O6 13°; C4-C5-C7-O8 -10°; C5-C7-C9-S10 -71°; C7-C9-S10-H22 78°	0.23
4	C1-C2-C4-C5 62°; C2-C4-C5-O6 -89°; C4-C5-C7-O8 13°; C5-C7-C9-S10 71°; C7-C9-S10-H22 -78°	0.94
5	C1-C2-C4-C5 70°; C2-C4-C5-O6 8°; C4-C5-C7-O8 -1°; C5-C7-C9-S10 -169°; C7-C9-S10-H22 -28°	1.14

**CC(C)CC(=O)C(=O)Cc1ccc(Cl)cc1**

conformer	shape	relative energy (kcal/mol)
1	C1-C2-C4-C5 175°; C2-C4-C5-O6 112°; C4-C5-C7-O8 -26°; C5-C7-C9-C10 -69°; C7-C9-C10-C11 -69°	0.00
2	C1-C2-C4-C5 168°; C2-C4-C5-O6 -12°; C4-C5-C7-O8 19°; C5-C7-C9-C10 74°; C7-C9-C10-C11 -97°	1.09
3	C1-C2-C4-C5 -67°; C2-C4-C5-O6 -18°; C4-C5-C7-O8 25°; C5-C7-C9-C10 70°; C7-C9-C10-C11 78°	1.15
4	C1-C2-C4-C5 -166°; C2-C4-C5-O6 6°; C4-C5-C7-O8 19°; C5-C7-C9-C10 74°; C7-C9-C10-C11 -99°	1.21

**CC(C)CC(=O)C(=O)Cc1ccccc1**

conformer	shape	relative energy (kcal/mol)
1	C1-C2-C4-C5 175°; C2-C4-C5-O6 111°; C4-C5-C7-O8 -27°; C5-C7-C9-C10 -70°; C7-C9-C10-C11 109°	0.00
2	C1-C2-C4-C5 -62°; C2-C4-C5-O6 -89°; C4-C5-C7-O8 21°; C5-C7-C9-C10 77°; C7-C9-C10-C11 83°	0.96
3	C1-C2-C4-C5 170°; C2-C4-C5-O6 -17°; C4-C5-C7-O8 19°; C5-C7-C9-C10 74°; C7-C9-C10-C11 -100°	1.09
4	C1-C2-C4-C5 70°; C2-C4-C5-O6 11°; C4-C5-C7-O8 22°; C5-C7-C9-C10 74°; C7-C9-C10-C11 -99°	1.18
5	C1-C2-C4-C5 -167°; C2-C4-C5-O6 6°; C4-C5-C7-O8 20°; C5-C7-C9-C10 74°; C7-C9-C10-C11 -99°	1.20